**Conformers (calculated, gas phase, atoms numbered as in the SMILES, hydrogens last, ±0.4 kJ/mol)**

FCOCOC(F)(F)F:

conformer: shape | ΔE (kJ/mol)
1: F1-C2-O3-C4 -70°; C2-O3-C4-O5 -69°; O3-C4-O5-C6 -86°; C4-O5-C6-F7 -62° | 0.00
2: F1-C2-O3-C4 69°; C2-O3-C4-O5 73°; O3-C4-O5-C6 -131°; C4-O5-C6-F7 179° | 3.23
3: F1-C2-O3-C4 -75°; C2-O3-C4-O5 -112°; O3-C4-O5-C6 88°; C4-O5-C6-F7 -64° | 6.77
4: F1-C2-O3-C4 78°; C2-O3-C4-O5 -76°; O3-C4-O5-C6 -79°; C4-O5-C6-F7 65° | 7.35

FCOCS:

1: F1-C2-O3-C4 -68°; C2-O3-C4-S5 -70°; O3-C4-S5-H10 -69° | 0.00
2: F1-C2-O3-C4 63°; C2-O3-C4-S5 64°; O3-C4-S5-H10 -91° | 2.15
3: F1-C2-O3-C4 -69°; C2-O3-C4-S5 -172°; O3-C4-S5-H10 71° | 9.50
4: F1-C2-O3-C4 -180°; C2-O3-C4-S5 71°; O3-C4-S5-H10 67° | 18.33

FCOCc1ccccc1:

1: F1-C2-O3-C4 70°; C2-O3-C4-C5 67°; O3-C4-C5-C6 -122° | 0.00
2: F1-C2-O3-C4 69°; C2-O3-C4-C5 170°; O3-C4-C5-C6 -46° | 3.39
3: F1-C2-O3-C4 -70°; C2-O3-C4-C5 -179°; O3-C4-C5-C6 111° | 3.73
4: F1-C2-O3-C4 70°; C2-O3-C4-C5 179°; O3-C4-C5-C6 -147° | 3.90
5: F1-C2-O3-C4 -71°; C2-O3-C4-C5 92°; O3-C4-C5-C6 -105° | 8.43

Fc1ccc(COCc2cccs2)cc1:

1: C4-C5-C6-O7 128°; C5-C6-O7-C8 -62°; C6-O7-C8-C9 -60°; O7-C8-C9-C10 117° | 0.00
2: C4-C5-C6-O7 55°; C5-C6-O7-C8 65°; C6-O7-C8-C9 63°; O7-C8-C9-C10 55° | 3.21
3: C4-C5-C6-O7 30°; C5-C6-O7-C8 -174°; C6-O7-C8-C9 -65°; O7-C8-C9-C10 121° | 5.68
4: C4-C5-C6-O7 -122°; C5-C6-O7-C8 63°; C6-O7-C8-C9 -90°; O7-C8-C9-C10 120° | 5.74
5: C4-C5-C6-O7 39°; C5-C6-O7-C8 87°; C6-O7-C8-C9 -70°; O7-C8-C9-C10 104° | 7.31

N#CCCOCB(O)O:

1: C2-C3-C4-O5 180°; C3-C4-O5-C6 179°; C4-O5-C6-B7 179°; O5-C6-B7-O8 -1°; C6-B7-O8-H16 0°; hydrogen bond O8-H···O5 2.18 Å | 0.00
2: C2-C3-C4-O5 -63°; C3-C4-O5-C6 104°; C4-O5-C6-B7 -177°; O5-C6-B7-O8 -178°; C6-B7-O8-H16 -179°; hydrogen bond O9-H···O5 2.17 Å | 6.71
3: C2-C3-C4-O5 62°; C3-C4-O5-C6 -166°; C4-O5-C6-B7 80°; O5-C6-B7-O8 -169°; C6-B7-O8-H16 3° | 15.81
4: C2-C3-C4-O5 -68°; C3-C4-O5-C6 175°; C4-O5-C6-B7 178°; O5-C6-B7-O8 176°; C6-B7-O8-H16 179° | 29.16
5: C2-C3-C4-O5 -67°; C3-C4-O5-C6 177°; C4-O5-C6-B7 -178°; O5-C6-B7-O8 179°; C6-B7-O8-H16 -180° | 29.22

N#CCCOC[C@@H]1CO1:

1: C2-C3-C4-O5 65°; C3-C4-O5-C6 -171°; C4-O5-C6-C7 -70°; O5-C6-C7-C8 152° | 0.00
2: C2-C3-C4-O5 179°; C3-C4-O5-C6 -175°; C4-O5-C6-C7 -71°; O5-C6-C7-C8 153° | 0.18
3: C2-C3-C4-O5 -67°; C3-C4-O5-C6 175°; C4-O5-C6-C7 -70°; O5-C6-C7-C8 156° | 0.50
4: C2-C3-C4-O5 -64°; C3-C4-O5-C6 178°; C4-O5-C6-C7 91°; O5-C6-C7-C8 24° | 2.82
5: C2-C3-C4-O5 180°; C3-C4-O5-C6 -179°; C4-O5-C6-C7 -177°; O5-C6-C7-C8 -96° | 3.70